## Conformers, computed (isolated molecules, atoms numbered as in the SMILES, hydrogens last, ±0.004 eV)

### C#C[C@H]1C[C@H]2COC[C@H]2[C@H]1[C@H](CCc1ncsn1)NC(C)=O

conformer: shape | relative energy (eV)
- 1: C9-C10-C11-C12 -157°; C10-C11-C12-C13 178°; C11-C12-C13-C14 81°; C12-C13-C14-N15 -143°; C10-C11-N19-C20 -125° | 0.000
- 2: C9-C10-C11-C12 -56°; C10-C11-C12-C13 -179°; C11-C12-C13-C14 -62°; C12-C13-C14-N15 -20°; C10-C11-N19-C20 -135° | 0.003
- 3: C9-C10-C11-C12 -54°; C10-C11-C12-C13 -172°; C11-C12-C13-C14 85°; C12-C13-C14-N15 -172°; C10-C11-N19-C20 -139° | 0.011
- 4: C9-C10-C11-C12 -178°; C10-C11-C12-C13 56°; C11-C12-C13-C14 54°; C12-C13-C14-N15 66°; C10-C11-N19-C20 -107° | 0.023
- 5: C9-C10-C11-C12 -56°; C10-C11-C12-C13 180°; C11-C12-C13-C14 -177°; C12-C13-C14-N15 65°; C10-C11-N19-C20 -137° | 0.032

### C#C[C@H]1C[C@H]2COC[C@H]2[C@H]1[C@@H](CCc1ncsn1)NC(C)=O

- 1: C9-C10-C11-C12 -172°; C10-C11-C12-C13 178°; C11-C12-C13-C14 54°; C12-C13-C14-N15 -83°; C10-C11-N19-C20 -60° | 0.000
- 2: C9-C10-C11-C12 177°; C10-C11-C12-C13 -178°; C11-C12-C13-C14 -74°; C12-C13-C14-N15 -40°; C10-C11-N19-C20 105° | 0.059
- 3: C9-C10-C11-C12 180°; C10-C11-C12-C13 -173°; C11-C12-C13-C14 -172°; C12-C13-C14-N15 66°; C10-C11-N19-C20 113° | 0.108
- 4: C9-C10-C11-C12 -179°; C10-C11-C12-C13 -175°; C11-C12-C13-C14 -69°; C12-C13-C14-N15 -45°; C10-C11-N19-C20 133° | 0.128
- 5: C9-C10-C11-C12 -169°; C10-C11-C12-C13 -174°; C11-C12-C13-C14 178°; C12-C13-C14-N15 -65°; C10-C11-N19-C20 -59° | 0.144

### C#C[C@H]1C[C@H]2COC[C@H]2[C@@H]1[C@@H](CCc1ncsn1)NC(C)=O

- 1: C9-C10-C11-C12 66°; C10-C11-C12-C13 177°; C11-C12-C13-C14 48°; C12-C13-C14-N15 49°; C10-C11-N19-C20 104° | 0.000
- 2: C9-C10-C11-C12 171°; C10-C11-C12-C13 -57°; C11-C12-C13-C14 -55°; C12-C13-C14-N15 -63°; C10-C11-N19-C20 106° | 0.033
- 3: C9-C10-C11-C12 59°; C10-C11-C12-C13 -159°; C11-C12-C13-C14 -62°; C12-C13-C14-N15 -70°; C10-C11-N19-C20 -62° | 0.142
- 4: C9-C10-C11-C12 59°; C10-C11-C12-C13 59°; C11-C12-C13-C14 178°; C12-C13-C14-N15 -78°; C10-C11-N19-C20 153° | 0.152

### C=CCCC(=C=O)c1ccc(C(F)(F)F)cc1

- 1: C1-C2-C3-C4 -114°; C2-C3-C4-C5 66°; C3-C4-C5-C6 -106°; C4-C5-C8-C9 -168°; C10-C11-C12-F13 -148° | 0.000
- 2: C1-C2-C3-C4 -116°; C2-C3-C4-C5 -65°; C3-C4-C5-C6 109°; C4-C5-C8-C9 -12°; C10-C11-C12-F13 -153° | 0.016
- 3: C1-C2-C3-C4 116°; C2-C3-C4-C5 65°; C3-C4-C5-C6 -106°; C4-C5-C8-C9 -173°; C10-C11-C12-F13 -88° | 0.017
- 4: C1-C2-C3-C4 -118°; C2-C3-C4-C5 -175°; C3-C4-C5-C6 -109°; C4-C5-C8-C9 -170°; C10-C11-C12-F13 -64° | 0.018
- 5: C1-C2-C3-C4 1°; C2-C3-C4-C5 -177°; C3-C4-C5-C6 -107°; C4-C5-C8-C9 -173°; C10-C11-C12-F13 -130° | 0.029

### CC(=O)[C@]1(O)CN[C@]2(C)OC[C@]21C(=O)O[C@H]1CCCc2ncoc21

- 1: C1-C2-C4-O5 -82°; C2-C4-O5-H28 -56°; C11-C12-C13-O14 162°; C12-C13-O15-C16 -175°; C13-O15-C16-C17 82° | 0.000
- 2: C1-C2-C4-O5 -79°; C2-C4-O5-H28 -61°; C11-C12-C13-O14 -1°; C12-C13-O15-C16 177°; C13-O15-C16-C17 89° | 0.059
- 3: C1-C2-C4-O5 -81°; C2-C4-O5-H28 -56°; C11-C12-C13-O14 159°; C12-C13-O15-C16 -179°; C13-O15-C16-C17 82° | 0.080
- 4: C1-C2-C4-O5 158°; C2-C4-O5-H28 17°; C11-C12-C13-O14 -114°; C12-C13-O15-C16 179°; C13-O15-C16-C17 81°; hydrogen bond O5-H···O3 1.91 Å | 0.082
- 5: C1-C2-C4-O5 -64°; C2-C4-O5-H28 -72°; C11-C12-C13-O14 -134°; C12-C13-O15-C16 173°; C13-O15-C16-C17 159°; hydrogen bond N7-H···O14 2.02 Å | 0.135

### CC(=O)[C@]1(O)CN[C@]2(C)OC[C@@]21C(=O)O[C@H]1CCCc2ncoc21

- 1: C1-C2-C4-O5 -19°; C2-C4-O5-H28 82°; C11-C12-C13-O14 -153°; C12-C13-O15-C16 172°; C13-O15-C16-C17 155°; hydrogen bond O5-H···O14 1.84 Å | 0.000
- 2: C1-C2-C4-O5 -22°; C2-C4-O5-H28 -174°; C11-C12-C13-O14 -48°; C12-C13-O15-C16 174°; C13-O15-C16-C17 84° | 0.009
- 3: C1-C2-C4-O5 -10°; C2-C4-O5-H28 -171°; C11-C12-C13-O14 125°; C12-C13-O15-C16 176°; C13-O15-C16-C17 92° | 0.015
- 4: C1-C2-C4-O5 -21°; C2-C4-O5-H28 -173°; C11-C12-C13-O14 -50°; C12-C13-O15-C16 174°; C13-O15-C16-C17 83° | 0.057
- 5: C1-C2-C4-O5 -172°; C2-C4-O5-H28 -6°; C11-C12-C13-O14 -79°; C12-C13-O15-C16 -179°; C13-O15-C16-C17 82°; hydrogen bond O5-H···O3 1.90 Å | 0.132